# Calculated reaction enthalpies from bond strengths (gas phase, 298.15 K, bond dissociation enthalpies in kJ/mol, ±2 kJ/mol)

N#CCCOc1ccccc1 + ammonia (N) -> NCCOc1ccccc1 + hydrogen cyanide (C#N); broken C-C in N#CCCOc1ccccc1 505.5, N-H in ammonia (N) 448.6; formed C-N in NCCOc1ccccc1 365.2, C-H in hydrogen cyanide (C#N) 528.3; ΔH 954.1 - 893.5 = 60.6 kJ/mol

N#CCCc1ccc(F)cc1 + hydrogen peroxide (OO) -> water (O) + N#CC(O)Cc1ccc(F)cc1; broken H-C in N#CCCc1ccc(F)cc1 391.2, O-O in hydrogen peroxide (OO) 209.5; formed H-O in water (O) 496.4, C-O in N#CC(O)Cc1ccc(F)cc1 361.8; ΔH 600.7 - 858.2 = -257.5 kJ/mol